# Calculated bond dissociation enthalpies (isolated molecules, 298.15 K, some bonds left out, from a machine-learned potential, ±0.5 kcal/mol)

## CC(=O)C=C(O)OC(C)=O

bond  radicals formed                                bond dissociation enthalpy (kcal/mol)
C-O   CC(=O)C=C([O])O + C[C]=O (acetyl radical)      68.3
O-H   CC(=O)C=C([O])OC(C)=O + [H] (hydrogen atom)    88.8
C-C   [CH3] (methyl radical) + CC(=O)OC(O)=C[C]=O    90.6
C-C   CC(=O)C=C(O)O[C]=O + [CH3] (methyl radical)    92.7
C-H   [CH2]C(=O)C=C(O)OC(C)=O + [H] (hydrogen atom)  95.8
C-H   [CH2]C(=O)OC(O)=CC(C)=O + [H] (hydrogen atom)  98.2
C-C   C[C]=O (acetyl radical) + [CH]=C(O)OC(C)=O     110.9
C-H   CC(=O)[C]=C(O)OC(C)=O + [H] (hydrogen atom)    116.8
C-O   CC(=O)C=[C]OC(C)=O + [OH] (hydroxyl radical)   123.6

## NCCOC(=O)NC[N+](=O)[O-]

bond  radicals formed                                     bond dissociation enthalpy (kcal/mol)
C-N   [CH2]NC(=O)OCCN + O=[N+][O-]                        56.6
C-C   [CH2]N + [CH2]OC(=O)NC[N+](=O)[O-]                  84.0
C-N   [NH2] (amino radical) + [CH2]COC(=O)NC[N+](=O)[O-]  87.3
C-H   N[CH]COC(=O)NC[N+](=O)[O-] + [H] (hydrogen atom)    88.7
C-H   NCCOC(=O)N[CH][N+](=O)[O-] + [H] (hydrogen atom)    88.8
C-O   [CH2]CN + [O]C(=O)NC[N+](=O)[O-]                    93.6
C-N   [NH]C(=O)OCCN + [CH2][N+](=O)[O-]                   97.9
C-H   NC[CH]OC(=O)NC[N+](=O)[O-] + [H] (hydrogen atom)    99.1
N-H   [NH]CCOC(=O)NC[N+](=O)[O-] + [H] (hydrogen atom)    100.7
C-N   NCCO[C]=O + [NH]C[N+](=O)[O-]                       101.4
C-O   NCC[O] + O=[C]NC[N+](=O)[O-]                        102.7
N-H   NCCOC(=O)[N]C[N+](=O)[O-] + [H] (hydrogen atom)     111.1

## N#CC1CC1C=CC(=O)O

bond  radicals formed                             bond dissociation enthalpy (kcal/mol)
C-H   N#CC1C[C]1C=CC(=O)O + [H] (hydrogen atom)   95.0
C-H   N#C[C]1CC1C=CC(=O)O + [H] (hydrogen atom)   103.4
C-C   [CH]=CC1CC1C#N + O=[C]O                     106.0
C-O   N#CC1CC1C=C[C]=O + [OH] (hydroxyl radical)  108.7
C-H   N#CC1CC1[C]=CC(=O)O + [H] (hydrogen atom)   109.1
O-H   N#CC1CC1C=CC([O])=O + [H] (hydrogen atom)   110.1
C-H   N#CC1[CH]C1C=CC(=O)O + [H] (hydrogen atom)  110.4
C-H   N#CC1CC1C=[C]C(=O)O + [H] (hydrogen atom)   112.7
C-C   N#CC1[CH]C1 + [CH]=CC(=O)O                  112.8
C-C   [C]#N + O=C(O)C=CC1[CH]C1                   127.7

## C#CCNC(=O)C(N)C1CC1

bond  radicals formed                               bond dissociation enthalpy (kcal/mol)
C-H   C#CCNC(=O)[C](N)C1CC1 + [H] (hydrogen atom)   81.3
C-N   C#CCNC(=O)[CH]C1CC1 + [NH2] (amino radical)   81.7
C-C   C#CCN[C]=O + N[CH]C1CC1                       82.5
C-H   C#C[CH]NC(=O)C(N)C1CC1 + [H] (hydrogen atom)  82.7
C-N   C#C[CH2] + [NH]C(=O)C(N)C1CC1                 84.8
C-C   C#CCNC(=O)[CH]N + [CH]1CC1                    84.9
C-N   C#CC[NH] + NC([C]=O)C1CC1                     98.8
N-H   C#CCNC(=O)C([NH])C1CC1 + [H] (hydrogen atom)  101.8
C-H   C#CCNC(=O)C(N)[C]1CC1 + [H] (hydrogen atom)   106.3
C-H   C#CCNC(=O)C(N)C1[CH]C1 + [H] (hydrogen atom)  109.1
N-H   C#CC[N]C(=O)C(N)C1CC1 + [H] (hydrogen atom)   110.2
C-C   [C]#C + [CH2]NC(=O)C(N)C1CC1                  115.5
C-H   [C]#CCNC(=O)C(N)C1CC1 + [H] (hydrogen atom)   133.3

## CSC(=O)CC(=O)S(C)(=O)=O

bond  radicals formed                                    bond dissociation enthalpy (kcal/mol)
C-S   CSC(=O)C[C]=O + C[S](=O)=O                         58.2
C-S   CSC(=O)CC(=O)[S](=O)=O + [CH3] (methyl radical)    69.0
C-C   CS[C]=O + [CH2]C(=O)S(C)(=O)=O                     73.8
C-S   C[S] + CS(=O)(=O)C(=O)C[C]=O                       75.5
C-S   [CH3] (methyl radical) + CS(=O)(=O)C(=O)CC(=O)[S]  79.0
C-H   CSC(=O)[CH]C(=O)S(C)(=O)=O + [H] (hydrogen atom)   95.9
C-H   [CH2]SC(=O)CC(=O)S(C)(=O)=O + [H] (hydrogen atom)  96.2
C-H   [CH2]S(=O)(=O)C(=O)CC(=O)SC + [H] (hydrogen atom)  105.3

## CC(=O)c1coc(C(N)=O)n1

bond  radicals formed                                  bond dissociation enthalpy (kcal/mol)
C-C   [CH3] (methyl radical) + NC(=O)c1nc([C]=O)co1    88.0
C-H   [CH2]C(=O)c1coc(C(N)=O)n1 + [H] (hydrogen atom)  95.8
C-N   CC(=O)c1coc([C]=O)n1 + [NH2] (amino radical)     103.8
C-C   C[C]=O (acetyl radical) + NC(=O)c1n[c]co1        104.8
C-C   CC(=O)c1co[c]n1 + N[C]=O                         107.1
N-H   CC(=O)c1coc(C([NH])=O)n1 + [H] (hydrogen atom)   116.1
C-H   CC(=O)c1[c]oc(C(N)=O)n1 + [H] (hydrogen atom)    122.8